# Calculated torsional profiles (gas phase, the rest relaxed at each angle, atoms numbered as in the SMILES, hydrogens last, machine-learned potential, ±0.004 eV)

## CC(=C=O)[C@@H]1CO1

| C1-C2-C5-C6 angle (degrees) | energy (eV) |
| --- | --- |
| -120 | 0.066 |
| -60 | 0.120 |
| 0 | 0.027 |
| 60 | 0.084 |
| 120 | 0.053 |
| 180 | 0.056 |

## C[C@@H](Br)C1CCC1

| C1-C2-C4-C5 angle (degrees) | energy (eV) |
| --- | --- |
| -120 | 0.333 |
| -60 | 0.067 |
| 0 | 0.268 |
| 60 | 0.034 |
| 120 | 0.246 |
| 180 | 0.033 |

## C[Si](C)(C)[C@@H]1C[C@@H]1CF

| C6-C7-C8-F9 angle (degrees) | energy (eV) |
| --- | --- |
| -120 | 0.036 |
| -60 | 0.117 |
| 0 | 0.140 |
| 60 | 0.064 |
| 120 | 0.124 |
| 180 | 0.082 |